**Computed effects of one substituent (gas phase)**

Length of the C-C bond

substituent: molecule | length of the C-C bond (Å)
- H: NC(=O)Cc1ccccc1 | 1.502
- fluoro: NC(=O)Cc1cccc(F)c1 | 1.501
- aminomethyl: NCc1cccc(CC(N)=O)c1 | 1.502
- mercapto: NC(=O)Cc1cccc(S)c1 | 1.502
- dimethylamino: CN(C)c1cccc(CC(N)=O)c1 | 1.503
- vinyl: C=Cc1cccc(CC(N)=O)c1 | 1.502
- propynyl: CC#Cc1cccc(CC(N)=O)c1 | 1.502
- nitrosooxy: NC(=O)Cc1cccc(ON=O)c1 | 1.501
- 2-furyl: NC(=O)Cc1cccc(-c2ccco2)c1 | 1.502
- dimethylphosphino: CP(C)c1cccc(CC(N)=O)c1 | 1.502

Length of the C-S bond

substituent: molecule | length of the C-S bond (Å)
- chloro: CN(C)CS(=O)(=O)NCCl | 1.821
- cyclopropyl: CN(C)CS(=O)(=O)NCC1CC1 | 1.792
- cyano: CN(C)CS(=O)(=O)NCC#N | 1.790
- mercapto: CN(C)CS(=O)(=O)NCS | 1.794
- ethyl: CCCNS(=O)(=O)CN(C)C | 1.792
- formyl: CN(C)CS(=O)(=O)NCC=O | 1.791
- fluoro: CN(C)CS(=O)(=O)NCF | 1.787
- dimethylamino: CN(C)CNS(=O)(=O)CN(C)C | 1.787
- methyl: CCNS(=O)(=O)CN(C)C | 1.792
- hydroxymethyl: CN(C)CS(=O)(=O)NCCO | 1.789
- methylsulfonyl: CN(C)CS(=O)(=O)NCS(C)(=O)=O | 1.785
- tert-butyl: CN(C)CS(=O)(=O)NCC(C)(C)C | 1.792
- methoxy: COCNS(=O)(=O)CN(C)C | 1.787
- hydroxy: CN(C)CS(=O)(=O)NCO | 1.796
- vinyl: C=CCNS(=O)(=O)CN(C)C | 1.791
- aminomethyl: CN(C)CS(=O)(=O)NCCN | 1.792
- H: CNS(=O)(=O)CN(C)C | 1.791
- acetamido: CC(=O)NCNS(=O)(=O)CN(C)C | 1.784
- nitro: CN(C)CS(=O)(=O)NC[N+](=O)[O-] | 1.789
- isopropyl: CC(C)CNS(=O)(=O)CN(C)C | 1.793

Length of the C=O bond

substituent: molecule | length of the C=O bond (Å)
- aminomethyl: NCNC(=O)NCC(=O)O | 1.221
- methoxymethyl: COCNC(=O)NCC(=O)O | 1.232
- 2-furyl: O=C(O)CNC(=O)Nc1ccco1 | 1.217
- dimethylamino: CN(C)NC(=O)NCC(=O)O | 1.216
- 2-hydroxyethyl: O=C(O)CNC(=O)NCCO | 1.224
- 4-(trifluoromethyl)phenyl: O=C(O)CNC(=O)Nc1ccc(C(F)(F)F)cc1 | 1.216
- benzyl: O=C(O)CNC(=O)NCc1ccccc1 | 1.234
- H: NC(=O)NCC(=O)O | 1.216
- difluoromethyl: O=C(O)CNC(=O)NC(F)F | 1.215
- propargyl: C#CCNC(=O)NCC(=O)O | 1.218
- dihydroxyboryl: O=C(O)CNC(=O)NB(O)O | 1.225
- fluoromethyl: O=C(O)CNC(=O)NCF | 1.215
- vinyl: C=CNC(=O)NCC(=O)O | 1.216
- cyanomethyl: N#CCNC(=O)NCC(=O)O | 1.216
- hydroxymethyl: O=C(O)CNC(=O)NCO | 1.220